# Geometry, computed (isolated molecules, Å, at the energy minimum)

13
C3H6FNO2
C -1.4924 -0.9199 -0.1766
H 1.6711 2.0177 -0.9413
O 0.9764 0.2700 -1.4828
C 0.7219 0.1738 -0.2917
H -2.0551 -1.7815 0.1762
H 0.6051 1.3391 1.3849
C -0.0605 -0.9663 0.3038
O 1.7260 2.2428 0.0066
H -1.5359 -0.8607 -1.2620
N 1.1746 1.1029 0.5880
F -2.0987 0.2198 0.3381
H 0.3993 -1.8940 -0.0358
H -0.0317 -0.9436 1.3926

Structure: O=C(CCF)NO